Calculated enthalpies of isomers (gas phase, 298.15 K):

**C8H12N2O2 (±0.2 kcal/mol)**

| isomer | enthalpy above the lowest of these (kcal/mol) |
| --- | --- |
| C#C[C@H]1N[C@](O)(OC)N[C@H]2C[C@H]12 | 32.5 |
| C#C[C@H]1N[C@](O)(OC)N[C@@H]2C[C@H]12 | 2.1 |
| C#C[C@H]1N[C@](O)(OC)N[C@H]2C[C@@H]12 | 0.0 |

**C13H16FN5O2 (±0.3 kcal/mol)**

| isomer | enthalpy above the lowest of these (kcal/mol) |
| --- | --- |
| C[C@H]1CC[C@H]1NCc1c(F)[nH]c(/C=N/OC(N)=O)c1C#N | 4.6 |
| C[C@H]1CC[C@@H]1NCc1c(F)[nH]c(/C=N\OC(N)=O)c1C#N | 0.0 |
| C[C@H]1CC[C@H]1NCc1c(F)[nH]c(/C=N\OC(N)=O)c1C#N | 0.5 |
| C[C@H]1CC[C@@H]1NCc1c(F)[nH]c(/C=N/OC(N)=O)c1C#N | 2.7 |

**C14H20N2O5 (±0.9 kcal/mol)**

| isomer | enthalpy above the lowest of these (kcal/mol) |
| --- | --- |
| COC(=O)N(O)[C@]1(CCO)CCc2c(cccc2NO)C1 | 74.4 |
| CO[C@H](O)c1cc(CN)cc(C(=O)O)c1C(C)(C)C(N)=O | 0.0 |

**C14H18 (±0.2 kcal/mol)**

| isomer | enthalpy above the lowest of these (kcal/mol) |
| --- | --- |
| c1ccc2c(c1)CC[C@H]1CCCC[C@@H]21 | 0.4 |
| c1ccc2c(c1)CC[C@H]1CCCC[C@H]21 | 0.0 |

**C9H8F3N3O (±0.7 kcal/mol)**

| isomer | enthalpy above the lowest of these (kcal/mol) |
| --- | --- |
| C=Cc1nncc2c1C[C@H](OC(F)(F)F)N2 | 34.3 |
| CC[C@H](c1nc2cncnc2o1)C(F)(F)F | 1.0 |
| N[C@H](OC(F)(F)F)n1ncc2ccccc21 | 7.1 |
| CNc1nc(C#N)cc(C(F)(F)F)c1OC | 21.8 |
| CCOc1ccc2ncn(C(F)(F)F)c2n1 | 0.0 |

**C14H13N3 (±0.7 kcal/mol)**

| isomer | enthalpy above the lowest of these (kcal/mol) |
| --- | --- |
| N#C[C@H](Cc1ccc(N)cc1)c1ccncc1 | 18.0 |
| N#C[C@H]1CCc2cnc3cccnc3c2CC1 | 9.9 |
| N#Cc1ccc(-c2cc(C3CCC3)n[nH]2)cc1 | 43.2 |
| NCc1nc2ccc(-c3ccccc3)cc2[nH]1 | 0.0 |
| C#Cc1nncnc1[C@H](C)Cc1ccccc1 | 78.4 |

**C16H26N3OPS (±0.9 kcal/mol)**

| isomer | enthalpy above the lowest of these (kcal/mol) |
| --- | --- |
| CSc1cc(NC(=O)C2CCNCC2)ccc1[P@](C)CCN | 0.0 |
| CC[P@](C)c1noc(/C=N/[C@H]2CC[C@H]3CCC[C@@H]3CCS2)n1 | 43.1 |

**C17H22N2S2 (±0.3 kcal/mol)**

| isomer | enthalpy above the lowest of these (kcal/mol) |
| --- | --- |
| C#C[C@H]1CCCC[C@@]2(/N=N/c3cccs3)SCCCC[C@H]12 | 0.0 |
| C#C[C@H]1CCCC[C@]2(/N=N/c3cccs3)SCCCC[C@@H]12 | 3.0 |